**Calculated reaction enthalpies from bond strengths (gas phase, 298.15 K, bond dissociation enthalpies in kJ/mol, ±1.9 kJ/mol)**

CCCSCCl + chloromethane, CCl -> CCCSC + dichloromethane, ClCCl
Broken: S-C in CCCSCCl 298.5, C-Cl in chloromethane, CCl 349.7
Formed: S-C in CCCSC 305.6, C-Cl in dichloromethane, ClCCl 329.8
ΔH = 648.2 - 635.4 = 12.8 kJ/mol

CC1(C)OCCO1 + chlorine, ClCl -> CC1(C)OCC(Cl)O1 + hydrogen chloride, Cl
Broken: C-H in CC1(C)OCCO1 396.2, Cl-Cl in chlorine, ClCl 242.0
Formed: C-Cl in CC1(C)OCC(Cl)O1 348.3, H-Cl in hydrogen chloride, Cl 431.1
ΔH = 638.2 - 779.4 = -141.2 kJ/mol

COC(=O)C(O)C=O + hydrogen fluoride, F -> O=CF + COC(=O)CO
Broken: C-C in COC(=O)C(O)C=O 274.9, F-H in hydrogen fluoride, F 570.3
Formed: C-F in O=CF 504.0, C-H in COC(=O)CO 354.6
ΔH = 845.2 - 858.6 = -13.4 kJ/mol

CC=CC(=O)CN + methane, C -> CCC=CC(=O)CN + hydrogen, [H][H]
Broken: C-H in CC=CC(=O)CN 355.2, C-H in methane, C 438.0
Formed: C-C in CCC=CC(=O)CN 303.9, H-H in hydrogen, [H][H] 435.4
ΔH = 793.2 - 739.3 = 53.9 kJ/mol

Clc1ccno1 + hydrogen chloride, Cl -> chlorine, ClCl + c1cnoc1
Broken: Cl-C in Clc1ccno1 415.7, Cl-H in hydrogen chloride, Cl 431.1
Formed: Cl-Cl in chlorine, ClCl 242.0, C-H in c1cnoc1 497.3
ΔH = 846.8 - 739.3 = 107.5 kJ/mol

N#CC[SiH3] + hydrogen chloride, Cl -> [SiH3]CCl + hydrogen cyanide, C#N
Broken: C-C in N#CC[SiH3] 499.5, Cl-H in hydrogen chloride, Cl 431.1
Formed: C-Cl in [SiH3]CCl 334.8, C-H in hydrogen cyanide, C#N 528.3
ΔH = 930.6 - 863.1 = 67.5 kJ/mol

FC(F)Nc1ccco1 + ammonia, N -> NNC(F)F + furan, c1ccoc1
Broken: N-C in FC(F)Nc1ccco1 468.7, N-H in ammonia, N 448.6
Formed: N-N in NNC(F)F 298.4, C-H in furan, c1ccoc1 501.7
ΔH = 917.3 - 800.1 = 117.2 kJ/mol